# Conformers, computed (gas phase, atoms numbered as in the SMILES, hydrogens last, ±0.1 kcal/mol)

## C=CNC(=S)NP(C)C

{"conformer": "1", "shape": "C1-C2-N3-C4 180°; C2-N3-C4-S5 0°; N3-C4-N6-P7 0°; C4-N6-P7-C8 130°", "energy_above_the_lowest_kcal_per_mol": 0.00}
{"conformer": "2", "shape": "C1-C2-N3-C4 172°; C2-N3-C4-S5 167°; N3-C4-N6-P7 175°; C4-N6-P7-C8 -176°", "energy_above_the_lowest_kcal_per_mol": 3.73}
{"conformer": "3", "shape": "C1-C2-N3-C4 -177°; C2-N3-C4-S5 3°; N3-C4-N6-P7 -175°; C4-N6-P7-C8 175°", "energy_above_the_lowest_kcal_per_mol": 3.76}
{"conformer": "4", "shape": "C1-C2-N3-C4 1°; C2-N3-C4-S5 0°; N3-C4-N6-P7 -1°; C4-N6-P7-C8 -128°", "energy_above_the_lowest_kcal_per_mol": 3.89}
{"conformer": "5", "shape": "C1-C2-N3-C4 -180°; C2-N3-C4-S5 0°; N3-C4-N6-P7 0°; C4-N6-P7-C8 -52°", "energy_above_the_lowest_kcal_per_mol": 4.34}

## O=C1NC(=O)[C@@H](CCO)[C@H]1Oc1ccccc1

{"conformer": "1", "shape": "C4-C6-C7-C8 45°; C6-C7-C8-O9 48°; C7-C8-O9-H24 50°; C6-C10-O11-C12 -146°; C10-O11-C12-C13 -32°", "energy_above_the_lowest_kcal_per_mol": 0.00}
{"conformer": "2", "shape": "C4-C6-C7-C8 -174°; C6-C7-C8-O9 56°; C7-C8-O9-H24 71°; C6-C10-O11-C12 -156°; C10-O11-C12-C13 160°", "energy_above_the_lowest_kcal_per_mol": 0.06}
{"conformer": "3", "shape": "C4-C6-C7-C8 -76°; C6-C7-C8-O9 -62°; C7-C8-O9-H24 173°; C6-C10-O11-C12 -157°; C10-O11-C12-C13 -20°", "energy_above_the_lowest_kcal_per_mol": 0.49}
{"conformer": "4", "shape": "C4-C6-C7-C8 -166°; C6-C7-C8-O9 -56°; C7-C8-O9-H24 -51°; C6-C10-O11-C12 -168°; C10-O11-C12-C13 -126°", "energy_above_the_lowest_kcal_per_mol": 0.83}
{"conformer": "5", "shape": "C4-C6-C7-C8 59°; C6-C7-C8-O9 -58°; C7-C8-O9-H24 -55°; C6-C10-O11-C12 -149°; C10-O11-C12-C13 -25°", "energy_above_the_lowest_kcal_per_mol": 0.92}

## COc1ccc(CCO)c(F)c1

{"conformer": "1", "shape": "C1-O2-C3-C4 -1°; C5-C6-C7-C8 -99°; C6-C7-C8-O9 62°; C7-C8-O9-H22 -59°", "energy_above_the_lowest_kcal_per_mol": 0.00}
{"conformer": "2", "shape": "C1-O2-C3-C4 179°; C5-C6-C7-C8 -74°; C6-C7-C8-O9 -62°; C7-C8-O9-H22 59°", "energy_above_the_lowest_kcal_per_mol": 1.04}
{"conformer": "3", "shape": "C1-O2-C3-C4 -1°; C5-C6-C7-C8 -100°; C6-C7-C8-O9 179°; C7-C8-O9-H22 67°", "energy_above_the_lowest_kcal_per_mol": 1.08}
{"conformer": "4", "shape": "C1-O2-C3-C4 0°; C5-C6-C7-C8 -91°; C6-C7-C8-O9 67°; C7-C8-O9-H22 -171°", "energy_above_the_lowest_kcal_per_mol": 1.29}
{"conformer": "5", "shape": "C1-O2-C3-C4 0°; C5-C6-C7-C8 -101°; C6-C7-C8-O9 -178°; C7-C8-O9-H22 -66°", "energy_above_the_lowest_kcal_per_mol": 1.52}

## CN(C)[C@H](Cl)Cc1ccc(C#N)cc1

{"conformer": "1", "shape": "C1-N2-C4-Cl5 -65°; N2-C4-C6-C7 -165°; C4-C6-C7-C8 -101°", "energy_above_the_lowest_kcal_per_mol": 0.00}
{"conformer": "2", "shape": "C1-N2-C4-Cl5 -71°; N2-C4-C6-C7 -66°; C4-C6-C7-C8 -89°", "energy_above_the_lowest_kcal_per_mol": 0.30}
{"conformer": "3", "shape": "C1-N2-C4-Cl5 -75°; N2-C4-C6-C7 58°; C4-C6-C7-C8 -103°", "energy_above_the_lowest_kcal_per_mol": 2.61}
{"conformer": "4", "shape": "C1-N2-C4-Cl5 74°; N2-C4-C6-C7 -166°; C4-C6-C7-C8 -98°", "energy_above_the_lowest_kcal_per_mol": 5.71}
{"conformer": "5", "shape": "C1-N2-C4-Cl5 75°; N2-C4-C6-C7 -64°; C4-C6-C7-C8 -67°", "energy_above_the_lowest_kcal_per_mol": 6.16}

## NC(=O)COC(=O)OCc1ccc(N)cc1

{"conformer": "1", "shape": "H17-N1-C2-O3 1°; N1-C2-C4-O5 1°; C2-C4-O5-C6 179°; C4-O5-C6-O7 0°; O5-C6-O8-C9 176°", "energy_above_the_lowest_kcal_per_mol": 0.00}
{"conformer": "2", "shape": "H17-N1-C2-O3 -178°; N1-C2-C4-O5 9°; C2-C4-O5-C6 83°; C4-O5-C6-O7 4°; O5-C6-O8-C9 171°", "energy_above_the_lowest_kcal_per_mol": 0.05}
{"conformer": "3", "shape": "H17-N1-C2-O3 166°; N1-C2-C4-O5 -52°; C2-C4-O5-C6 86°; C4-O5-C6-O7 -2°; O5-C6-O8-C9 171°; hydrogen bond N1-H···O7 2.08 Å", "energy_above_the_lowest_kcal_per_mol": 0.65}
{"conformer": "4", "shape": "H17-N1-C2-O3 5°; N1-C2-C4-O5 2°; C2-C4-O5-C6 -112°; C4-O5-C6-O7 -4°; O5-C6-O8-C9 179°", "energy_above_the_lowest_kcal_per_mol": 1.40}
{"conformer": "5", "shape": "H17-N1-C2-O3 -172°; N1-C2-C4-O5 -26°; C2-C4-O5-C6 -63°; C4-O5-C6-O7 166°; O5-C6-O8-C9 163°", "energy_above_the_lowest_kcal_per_mol": 1.55}

## CC[C@](N)(O)C(C)C

{"conformer": "1", "shape": "C1-C2-C3-N4 -177°; C2-C3-N4-H14 -47°; C2-C3-O5-H16 58°; C2-C3-C6-C7 -177°", "energy_above_the_lowest_kcal_per_mol": 0.00}
{"conformer": "2", "shape": "C1-C2-C3-N4 65°; C2-C3-N4-H14 172°; C2-C3-O5-H16 75°; C2-C3-C6-C7 -56°", "energy_above_the_lowest_kcal_per_mol": 0.53}
{"conformer": "3", "shape": "C1-C2-C3-N4 62°; C2-C3-N4-H14 168°; C2-C3-O5-H16 79°; C2-C3-C6-C7 66°", "energy_above_the_lowest_kcal_per_mol": 0.77}
{"conformer": "4", "shape": "C1-C2-C3-N4 180°; C2-C3-N4-H14 70°; C2-C3-O5-H16 163°; C2-C3-C6-C7 177°", "energy_above_the_lowest_kcal_per_mol": 0.84}
{"conformer": "5", "shape": "C1-C2-C3-N4 55°; C2-C3-N4-H14 171°; C2-C3-O5-H16 77°; C2-C3-C6-C7 -177°", "energy_above_the_lowest_kcal_per_mol": 1.43}